Computed conformers of C#Cc1nnnc(O)c1[P@@](C)C[Si](C)(C)C (isolated molecules, atoms numbered as in the SMILES, hydrogens last, from a machine-learned potential, ±0.4 kJ/mol)

conformer: shape | ΔE (kJ/mol)
- 1: N6-C7-O8-H18 0°; C7-C9-P10-C11 -53°; C9-P10-C12-Si13 65°; P10-C12-Si13-C14 44° | 0.0
- 2: N6-C7-O8-H18 0°; C7-C9-P10-C11 -54°; C9-P10-C12-Si13 167°; P10-C12-Si13-C14 53° | 5.7
- 3: N6-C7-O8-H18 -180°; C7-C9-P10-C11 126°; C9-P10-C12-Si13 68°; P10-C12-Si13-C14 176° | 8.2
- 4: N6-C7-O8-H18 2°; C7-C9-P10-C11 -168°; C9-P10-C12-Si13 161°; P10-C12-Si13-C14 173° | 10.7
- 5: N6-C7-O8-H18 2°; C7-C9-P10-C11 -159°; C9-P10-C12-Si13 -56°; P10-C12-Si13-C14 -82° | 12.9